# Electron affinities of radicals, calculated (isolated molecules, 298.15 K, machine-learned potential, ±2 kJ/mol)

radical,anion,electron affinity (kJ/mol)
CC(=O)CNS(=O)(=O)[CH]C(C)C,CC(=O)CNS(=O)(=O)[CH-]C(C)C,198.9
CC(=O)[CH]NS(=O)(=O)CC(C)C,CC(=O)[CH-]NS(=O)(=O)CC(C)C,224.4
[CH2]C(=O)CNS(=O)(=O)CC(C)C,[CH2-]C(=O)CNS(=O)(=O)CC(C)C,270.8
CC(=O)C[N]S(=O)(=O)CC(C)C,CC(=O)C[N-]S(=O)(=O)CC(C)C,326.7